Calculated positions (nm) and forces (kJ/mol/nm, ±9), distorted molecules. Atoms in the order of the SMILES, hydrogens last

# CC(=O)/C=C(/O)c1ccc(Cl)cc1

Energy above the relaxed shape: 279.9 kJ/mol

Positions:
C1 -0.0703 0.1180 0.3537
C2 -0.0456 0.0598 0.2165
O3 -0.0868 -0.0509 0.1870
C4 0.0291 0.1480 0.1255
C5 0.0554 0.1250 -0.0046
O6 0.1116 0.2269 -0.0751
C7 0.0288 0.0028 -0.0832
C8 0.0574 -0.1197 -0.0688
C9 0.0519 -0.2347 -0.1189
C10 -0.0132 -0.2213 -0.2411
Cl11 -0.0394 -0.3614 -0.3391
C12 -0.0575 -0.0977 -0.2858
C13 -0.0354 0.0143 -0.2067
H14 -0.1247 0.0463 0.4144
H15 -0.1274 0.2103 0.3451
H16 0.0246 0.1428 0.4015
H17 0.0599 0.2443 0.1641
H18 0.1394 0.1931 -0.1607
H19 0.1212 -0.1321 0.0555
H20 0.0855 -0.3320 -0.0864
H21 -0.1086 -0.0897 -0.3806
H22 -0.0708 0.1108 -0.2403

Forces:
C1 28 -43 17
C2 -11 -93 60
O3 -20 68 -70
C4 -19 -30 -134
C5 219 -354 410
O6 -44 -129 -74
C7 -2549 5493 -3188
C8 6776 -834 13149
C9 -1662 -5104 -4985
C10 -385 -1013 -1071
Cl11 -75 -59 -165
C12 -68 91 -138
C13 -663 1207 -825
H14 9 11 -12
H15 -14 27 -1
H16 -9 0 -7
H17 -15 12 -11
H18 22 28 -17
H19 -1565 331 -3158
H20 128 353 364
H21 27 -6 48
H22 -108 42 -191

# N[C@H]1N[C@H]1Cc1ccccc1

Energy above the relaxed shape: 175.8 kJ/mol

Positions:
N1 -0.1062 0.0624 0.2359
C2 -0.1811 -0.0382 0.1785
N3 -0.3061 0.0140 0.1086
C4 -0.1883 -0.0285 0.0259
C5 -0.1133 0.0720 -0.0484
C6 0.0300 0.0290 -0.0840
C7 0.0567 -0.0713 -0.1800
C8 0.1819 -0.1228 -0.1952
C9 0.2967 -0.0751 -0.1333
C10 0.2712 0.0261 -0.0327
C11 0.1325 0.0774 -0.0102
H12 -0.0056 0.0364 0.2430
H13 -0.1389 0.0764 0.3303
H14 -0.1954 -0.1262 0.2157
H15 -0.2996 0.1095 0.1117
H16 -0.1980 -0.1265 -0.0272
H17 -0.1071 0.1657 0.0064
H18 -0.1551 0.0926 -0.1510
H19 -0.0383 -0.1103 -0.2345
H20 0.2010 -0.1973 -0.2792
H21 0.3841 -0.1106 -0.1495
H22 0.3509 0.0746 0.0198
H23 0.1263 0.1575 0.0529

Forces:
N1 2027 611 1637
C2 -894 4755 -5459
N3 897 -3797 -383
C4 -1084 -1989 1307
C5 1441 1082 -2458
C6 -1150 -832 319
C7 -3003 3 155
C8 1214 -1654 -2909
C9 -6594 4207 3762
C10 -2085 -379 -1524
C11 4643 -2234 -1597
H12 -995 262 -104
H13 143 268 245
H14 -663 -4832 2410
H15 127 2890 263
H16 -250 927 521
H17 -113 24 -29
H18 -373 -92 1095
H19 2030 446 668
H20 -529 770 1229
H21 5390 -2141 -1071
H22 345 30 258
H23 -524 1673 1664

# C#CC[C@H]1CC[C@@H]([SiH3])C1

Energy above the relaxed shape: 582.8 kJ/mol

Positions:
C1 -0.3438 0.0211 -0.2085
C2 -0.2876 0.0542 -0.0890
C3 -0.2042 0.0630 0.0301
C4 -0.0738 0.0855 0.0037
C5 0.0055 0.1038 0.1265
C6 0.1668 0.0564 0.0842
C7 0.1558 -0.0343 -0.0186
Si8 0.2473 -0.1922 -0.0327
C9 -0.0134 -0.0557 -0.0480
H10 -0.4132 -0.0053 -0.2901
H11 -0.2518 0.1536 0.0708
H12 -0.2498 -0.0185 0.0857
H13 -0.0453 0.1504 -0.0736
H14 -0.0222 0.0589 0.2061
H15 0.0098 0.2133 0.1576
H16 0.2008 -0.0056 0.1834
H17 0.2190 0.1446 0.0837
H18 0.1737 0.0463 -0.1259
H19 0.2401 -0.2591 -0.1363
H20 0.3850 -0.1561 0.0027
H21 0.1940 -0.2678 0.0937
H22 -0.0438 -0.1368 0.0132
H23 -0.0319 -0.0956 -0.1542

Forces:
C1 2951 1805 7099
C2 -4173 -2758 -9330
C3 -8418 1606 -58
C4 6538 -4287 -786
C5 5247 5100 -4256
C6 -2978 -616 8133
C7 -3148 714 -8677
Si8 508 3555 7956
C9 2677 585 -1036
H10 807 470 927
H11 222 5 792
H12 1251 -371 802
H13 -279 1325 -762
H14 -2059 -3558 4837
H15 -3 -1051 -459
H16 -478 1596 -1744
H17 1628 1621 -624
H18 -33 -2542 2303
H19 -627 -3827 -6214
H20 389 -215 -164
H21 371 254 -1066
H22 -549 -614 1057
H23 154 1202 1268

# C=C(C)C/N=C\Cl

Energy above the relaxed shape: 74.0 kJ/mol

Positions:
C1 -0.1785 -0.0407 0.0396
C2 -0.0468 -0.0584 0.0461
C3 0.0148 -0.1762 0.1181
C4 0.0512 0.0280 -0.0246
N5 -0.0097 0.1354 -0.1010
C6 0.0636 0.2185 -0.1643
Cl7 0.2379 0.2136 -0.1696
H8 -0.2479 -0.1089 0.0853
H9 -0.2203 0.0398 -0.0290
H10 0.0769 -0.1286 0.2053
H11 -0.0628 -0.2226 0.1748
H12 0.0748 -0.2328 0.0662
H13 0.1195 -0.0226 -0.0817
H14 0.1218 0.0700 0.0533
H15 0.0235 0.2964 -0.2235

Forces:
C1 -561 1279 -1521
C2 76 -1076 -513
C3 -1980 5334 4806
C4 -493 2273 2206
N5 853 1046 -690
C6 -625 -1862 1187
Cl7 192 55 8
H8 -69 -109 202
H9 552 -1013 1244
H10 -547 -824 -1433
H11 -429 -973 -73
H12 2777 -3064 -2791
H13 1361 -1715 -1775
H14 -745 14 -458
H15 -361 636 -397

# N[C@H](C(=O)NCc1ccco1)c1ccc(Cl)cc1

Energy above the relaxed shape: 314.3 kJ/mol

Positions:
N1 0.0595 -0.0602 -0.2033
C2 0.0960 -0.0969 -0.0644
C3 -0.0157 -0.0578 0.0452
O4 -0.0250 -0.1032 0.1416
N5 -0.0871 0.0546 -0.0113
C6 -0.1989 0.1117 0.0630
C7 -0.3248 0.0364 0.0421
C8 -0.4142 -0.0453 0.1086
C9 -0.5127 -0.0775 0.0273
C10 -0.5039 0.0010 -0.0848
O11 -0.3866 0.0720 -0.0767
C12 0.2257 -0.0297 -0.0266
C13 0.2987 -0.0872 0.0765
C14 0.4178 -0.0298 0.1162
C15 0.4587 0.0850 0.0616
Cl16 0.6073 0.1661 0.1133
C17 0.3799 0.1460 -0.0300
C18 0.2707 0.0903 -0.0795
H19 -0.0053 -0.1224 -0.2273
H20 0.1433 -0.0807 -0.2562
H21 0.1062 -0.2084 -0.0477
H22 -0.0698 0.0800 -0.1043
H23 -0.2038 0.2156 0.0518
H24 -0.1755 0.0887 0.1829
H25 -0.3844 -0.0905 0.2036
H26 -0.5936 -0.1411 0.0506
H27 -0.5577 0.0129 -0.1658
H28 0.2752 -0.1907 0.1123
H29 0.4882 -0.0785 0.1863
H30 0.4159 0.2477 -0.0819
H31 0.2097 0.1340 -0.1580

Forces:
N1 3200 2208 2232
C2 -143 -600 514
C3 1849 8532 -16962
O4 -1760 -6650 14439
N5 -221 -1265 2990
C6 1283 -3227 3810
C7 -1815 1342 -1102
C8 5777 430 3312
C9 -3870 14 -2967
C10 3338 -661 3907
O11 -321 -521 -106
C12 -668 -929 935
C13 136 -1667 -171
C14 1112 -2107 1864
C15 1459 1845 518
Cl16 -601 -516 -206
C17 2768 5026 -2406
C18 -3112 -1272 -1105
H19 -3248 -2794 -1650
H20 -138 100 -345
H21 66 963 -328
H22 264 148 -1196
H23 -342 1363 -353
H24 -316 784 -2856
H25 -473 159 -300
H26 -629 -528 50
H27 -2386 518 -3608
H28 -36 1204 -163
H29 -794 128 -292
H30 -693 -2247 1424
H31 309 218 122

# OCC[C@H]1N[C@@H]1O

Energy above the relaxed shape: 48.6 kJ/mol

Positions:
O1 0.0177 0.2204 -0.0808
C2 -0.0995 0.1406 -0.1120
C3 -0.1162 0.0353 -0.0035
C4 -0.0055 -0.0664 -0.0070
N5 0.1324 -0.0133 0.0180
C6 0.0697 -0.1065 0.1119
O7 0.1150 -0.2377 0.1146
H8 0.0798 0.1723 -0.0484
H9 -0.1885 0.2031 -0.1178
H10 -0.0871 0.0916 -0.2093
H11 -0.2118 -0.0160 -0.0157
H12 -0.1176 0.0856 0.0933
H13 -0.0121 -0.1425 -0.0838
H14 0.1978 -0.0661 -0.0387
H15 0.0455 -0.0638 0.2083
H16 0.1890 -0.2429 0.1755

Forces:
O1 -7222 4988 -3748
C2 1252 -159 505
C3 -162 -74 -65
C4 45 31 2
N5 -3 -134 62
C6 26 20 -46
O7 15 -24 25
H8 5733 -4999 3124
H9 330 290 100
H10 31 88 26
H11 -10 -22 20
H12 -3 10 -7
H13 -7 -3 -6
H14 -9 -11 6
H15 3 0 12
H16 -20 0 -10